# Conformers (computed, isolated molecules, atoms numbered as in the SMILES, hydrogens last, ±0.1 kcal/mol)

## COC[C@](C)(N)C#N

conformer	shape	energy above the lowest (kcal/mol)
1	C1-O2-C3-C4 179°; O2-C3-C4-C5 178°; C3-C4-N6-H17 -175°	0.00
2	C1-O2-C3-C4 -175°; O2-C3-C4-C5 -61°; C3-C4-N6-H17 174°	1.17
3	C1-O2-C3-C4 179°; O2-C3-C4-C5 63°; C3-C4-N6-H17 -62°	1.74
4	C1-O2-C3-C4 -108°; O2-C3-C4-C5 -61°; C3-C4-N6-H17 173°	1.90
5	C1-O2-C3-C4 178°; O2-C3-C4-C5 53°; C3-C4-N6-H17 179°	2.82

## COCC(N)(C#N)C#N

conformer	shape	energy above the lowest (kcal/mol)
1	C1-O2-C3-C4 179°; O2-C3-C4-N5 59°; C3-C4-N5-H15 -175°	0.00
2	C1-O2-C3-C4 -179°; O2-C3-C4-N5 -179°; C3-C4-N5-H15 69°	1.84
3	C1-O2-C3-C4 176°; O2-C3-C4-N5 55°; C3-C4-N5-H15 -51°	2.11
4	C1-O2-C3-C4 70°; O2-C3-C4-N5 35°; C3-C4-N5-H15 38°	3.21
5	C1-O2-C3-C4 -174°; O2-C3-C4-N5 -62°; C3-C4-N5-H15 -60°	3.60

## COC[C@](N)(C#N)C(C)C

conformer	shape	energy above the lowest (kcal/mol)
1	C1-O2-C3-C4 178°; O2-C3-C4-N5 54°; C3-C4-N5-H16 -51°; C3-C4-C8-C9 59°	0.00
2	C1-O2-C3-C4 178°; O2-C3-C4-N5 59°; C3-C4-N5-H16 -53°; C3-C4-C8-C9 67°	0.99
3	C1-O2-C3-C4 175°; O2-C3-C4-N5 -67°; C3-C4-N5-H16 178°; C3-C4-C8-C9 53°	1.37
4	C1-O2-C3-C4 175°; O2-C3-C4-N5 48°; C3-C4-N5-H16 68°; C3-C4-C8-C9 177°	2.09
5	C1-O2-C3-C4 -174°; O2-C3-C4-N5 180°; C3-C4-N5-H16 -62°; C3-C4-C8-C9 78°	2.67